# Electron affinities of radicals (computed, isolated molecules, 298.15 K, ±0.019 eV)

| radical | anion | electron affinity (eV) |
| --- | --- | --- |
| N[C](C=O)C(=O)O | N[C-](C=O)C(=O)O | 2.391 |